Reaction enthalpies from bond strengths, calculated (isolated molecules, 298.15 K, bond dissociation enthalpies in kcal/mol, ±0.5 kcal/mol)

O=C(CCO)OC(=O)CCF + C -> CCCO + O=COC(=O)CCF: ΔH 9.7 kcal/mol
  broken: C-C in O=C(CCO)OC(=O)CCF 92.5, C-H in C 104.7
  formed: C-C in CCCO 89.7, C-H in O=COC(=O)CCF 97.8